Vibrations (calculated, gas phase, harmonic):

CSC(=O)C[N+](=O)[O-], C3H5NO3S:

Frequencies (harmonic, cm-1): 19, 52, 102, 108, 154, 228, 290, 450, 496, 528, 616, 688, 743, 867, 940, 972, 985, 1002, 1066, 1213, 1353, 1360, 1404, 1455, 1468, 1478, 1625, 1757, 3069, 3104, 3171, 3174, 3176
Zero-point energy: 234 kJ/mol
Entropy at 298.15 K (vibrations below 60 cm^-1 counted as 60): 397.7 J/(mol K)
Rotational constants (GHz): 4.572, 0.886, 0.847

C=C[C@H](OC/C=C/SC)OC(C)=O, C9H14O3S:

Frequencies (harmonic, cm-1): 21, 62, 70, 78, 92, 97, 106, 142, 145, 152, 180, 208, 248, 310, 342, 354, 381, 428, 491, 546, 600, 603, 646, 685, 733, 795, 836, 922, 952, 962, 962, 986, 987, 996, 1005, 1015, 1034, 1045, 1071, 1095, 1123, 1183, 1251, 1284, 1312, 1316, 1322, 1363, 1367, 1396, 1409, 1431, 1455, 1476, 1481, 1488, 1498, 1500, 1669, 1702, 1783, 3020, 3049, 3052, 3060, 3105, 3138, 3142, 3144, 3155, 3162, 3167, 3176, 3179, 3260
Zero-point energy: 574 kJ/mol
Entropy at 298.15 K (vibrations below 60 cm^-1 counted as 60): 527.5 J/(mol K)
Rotational constants (GHz): 1.213, 0.434, 0.358

CC[C@H](S)C(=O)NCBr, C5H10BrNOS:

Frequencies (harmonic, cm-1): 33, 42, 60, 96, 165, 193, 222, 249, 280, 295, 366, 381, 446, 599, 623, 640, 732, 783, 814, 852, 881, 953, 1001, 1048, 1103, 1140, 1165, 1227, 1253, 1262, 1284, 1310, 1349, 1373, 1427, 1475, 1496, 1507, 1510, 1545, 1761, 2695, 3041, 3047, 3083, 3109, 3126, 3128, 3136, 3218, 3580
Zero-point energy: 395 kJ/mol
Entropy at 298.15 K (vibrations below 60 cm^-1 counted as 60): 449.9 J/(mol K)
Rotational constants (GHz): 1.681, 0.442, 0.382

C=C[C@H](C=O)/C=C\C(=O)OC, C8H10O3:

Frequencies (harmonic, cm-1): 26, 56, 69, 86, 127, 144, 163, 212, 245, 260, 331, 367, 404, 440, 540, 650, 694, 721, 765, 840, 853, 923, 952, 971, 1013, 1015, 1032, 1045, 1118, 1150, 1186, 1217, 1232, 1263, 1268, 1306, 1325, 1410, 1447, 1454, 1482, 1496, 1508, 1680, 1698, 1768, 1778, 2942, 3066, 3088, 3147, 3147, 3158, 3176, 3182, 3208, 3247
Zero-point energy: 437 kJ/mol
Entropy at 298.15 K (vibrations below 60 cm^-1 counted as 60): 458.6 J/(mol K)
Rotational constants (GHz): 2.006, 0.597, 0.503